Electron affinities of radicals, computed (isolated molecules, 298.15 K, machine-learned potential, ±0.5 kcal/mol)

radical             anion                electron affinity (kcal/mol)
O=C(O)N1CC[CH]C1=O  O=C(O)N1CC[CH-]C1=O  58.2
[O]C(=O)N1CCCC1=O   O=C([O-])N1CCCC1=O   86.3